Distorted molecules, calculated positions (Å), displacements from the relaxed shape (Å), forces (eV/Å, ±0.009) and work on the way back, half of force times distance (eV). Atoms in the order of the SMILES, hydrogens last

## Cc1ccc(C2C=CCC=C2)cc1

Positions:
C1 0.330 4.138 1.317
C2 0.422 2.796 0.827
C3 1.640 2.363 0.263
C4 1.713 1.009 -0.252
C5 0.618 0.148 -0.110
C6 0.632 -1.256 -0.758
C7 -0.374 -1.549 -1.706
C8 -1.328 -2.460 -1.752
C9 -1.504 -3.398 -0.693
C10 -0.450 -3.218 0.442
C11 0.475 -2.267 0.475
C12 -0.584 0.623 0.497
C13 -0.626 1.893 0.972
H14 0.043 4.834 0.553
H15 1.313 4.509 1.641
H16 -0.300 4.335 2.166
H17 2.400 3.000 0.049
H18 2.521 0.733 -0.751
H19 1.581 -1.348 -1.160
H20 -0.418 -0.772 -2.617
H21 -2.009 -2.606 -2.576
H22 -1.377 -4.392 -1.115
H23 -2.479 -3.443 -0.195
H24 -0.475 -3.856 1.297
H25 1.192 -2.197 1.241
H26 -1.433 -0.022 0.591
H27 -1.565 2.258 1.415

Displacements:
C1 -0.041 -0.065 -0.017
C2 -0.026 0.007 -0.003
C3 0.045 0.046 0.067
C4 0.059 -0.007 0.044
C5 0.047 -0.005 0.056
C6 0.004 0.011 -0.060
C7 0.021 -0.075 0.074
C8 0.001 -0.036 0.002
C9 -0.036 0.022 -0.048
C10 0.013 -0.004 -0.003
C11 0.005 -0.004 0.057
C12 -0.007 0.001 0.024
C13 0.010 -0.027 0.010
H14 0.061 -0.037 -0.011
H15 -0.042 -0.060 0.018
H16 -0.012 0.059 -0.032
H17 -0.052 0.031 -0.041
H18 -0.036 0.066 0.032
H19 -0.044 0.046 -0.024
H20 -0.061 0.011 -0.004
H21 0.024 -0.109 -0.002
H22 -0.001 0.043 -0.069
H23 0.001 -0.071 0.034
H24 0.035 0.029 0.002
H25 0.029 -0.030 -0.005
H26 -0.007 0.017 0.003
H27 -0.031 -0.005 -0.044

Forces:
C1 0.937 2.595 0.950
C2 1.613 -1.953 -0.326
C3 -3.361 -3.756 -0.410
C4 -4.155 2.614 2.872
C5 -0.890 0.237 -0.860
C6 -0.212 -0.236 5.533
C7 -1.855 3.153 -5.161
C8 -0.368 0.506 -0.264
C9 1.217 -1.871 3.031
C10 -0.718 0.175 -0.713
C11 -0.166 0.768 -3.073
C12 1.680 -1.027 -0.664
C13 -1.174 1.123 0.404
H14 -0.393 0.389 -0.560
H15 -0.091 -0.179 -0.110
H16 -0.568 -0.391 0.246
H17 2.152 1.859 -0.223
H18 3.489 -1.349 -2.038
H19 1.985 -0.464 -0.936
H20 0.355 -1.748 1.813
H21 0.090 0.576 -0.346
H22 0.020 -0.444 0.109
H23 -0.138 0.366 -0.368
H24 -0.360 -0.616 0.311
H25 0.646 0.137 0.934
H26 -0.250 -0.313 -0.032
H27 0.517 -0.154 -0.116

Work:
C1 0.112
C2 0.027
C3 0.176
C4 0.069
C5 0.046
C6 0.168
C7 0.329
C8 0.010
C9 0.115
C10 0.004
C11 0.090
C12 0.014
C13 0.019
H14 0.016
H15 -0.006
H16 0.012
H17 0.023
H18 0.140
H19 0.043
H20 0.024
H21 0.030
H22 0.013
H23 0.019
H24 0.015
H25 -0.005
H26 0.002
H27 0.005

Sum of the work: 1.508 eV. Energy above the relaxed shape: 1.516 eV

## CC(=O)C/C(CB(O)O)=N/O

Positions:
C1 3.383 -0.276 -0.344
C2 2.047 -0.118 0.746
O3 2.093 0.845 1.678
C4 0.811 -0.844 0.628
C5 -0.230 -0.249 -0.250
C6 -0.933 0.825 -0.024
B7 -2.415 0.544 0.426
O8 -2.782 1.105 1.771
O9 -3.162 0.208 -0.500
N10 -0.179 -0.779 -1.319
O11 -0.993 -0.228 -2.135
H12 3.678 -1.298 -0.043
H13 3.856 0.357 -0.230
H14 2.914 -0.249 -1.222
H15 0.509 -0.969 1.594
H16 1.099 -1.977 0.408
H17 -0.279 1.341 0.999
H18 -0.722 1.541 -0.686
H19 -3.840 0.781 1.970
H20 -2.792 0.114 -1.306
H21 -1.034 -0.595 -3.096

Displacements:
C1 0.253 0.069 -0.139
C2 -0.016 -0.010 -0.082
O3 -0.077 0.126 -0.027
C4 0.009 0.107 -0.065
C5 -0.086 0.018 0.007
C6 -0.076 -0.140 -0.222
B7 -0.032 -0.141 -0.122
O8 0.051 0.094 -0.017
O9 0.080 0.068 -0.148
N10 0.064 0.033 0.092
O11 0.161 -0.137 0.098
H12 0.094 0.023 -0.018
H13 -0.034 -0.070 -0.087
H14 0.226 0.128 -0.021
H15 0.170 0.060 -0.082
H16 0.057 -0.038 0.104
H17 0.062 -0.040 -0.063
H18 0.115 -0.160 -0.076
H19 -0.069 -0.041 0.088
H20 0.006 0.148 -0.116
H21 0.067 -0.017 -0.037

Forces:
C1 -16.431 -19.394 2.324
C2 3.633 6.662 2.513
O3 0.156 -4.566 -4.375
C4 1.027 -4.225 -0.685
C5 5.564 -4.392 3.541
C6 -1.297 6.033 9.632
B7 3.454 5.008 6.092
O8 -4.055 -3.522 -2.202
O9 -7.129 -1.802 0.186
N10 3.180 -6.296 -4.894
O11 -4.673 2.182 -6.740
H12 0.558 0.800 -0.638
H13 14.805 18.636 3.949
H14 -1.601 -0.361 -3.713
H15 -1.341 0.221 2.819
H16 -0.848 2.282 -0.521
H17 -2.170 -1.186 -2.489
H18 -0.198 2.780 -3.006
H19 4.438 1.491 -0.854
H20 2.012 -0.654 -3.927
H21 0.918 0.301 2.987

Work:
C1 2.909
C2 0.165
O3 0.235
C4 0.199
C5 0.266
C6 1.442
B7 0.780
O8 0.250
O9 0.360
N10 0.227
O11 0.856
H12 -0.041
H13 1.076
H14 0.165
H15 0.223
H16 0.095
H17 -0.035
H18 0.120
H19 0.221
H20 -0.185
H21 0.027

Sum of the work: 9.355 eV. Energy above the relaxed shape: 8.844 eV

## CO[C@](O)(CBr)C1CC1

Positions:
C1 -0.940 -1.198 -1.688
O2 -0.662 -1.445 -0.359
C3 0.164 -0.613 0.331
O4 1.424 -0.633 -0.347
C5 0.146 -1.015 1.759
Br6 1.007 -2.745 2.001
C7 -0.374 0.777 0.243
C8 0.092 1.806 -0.734
C9 0.561 2.030 0.628
H10 -1.558 -2.132 -2.152
H11 -1.618 -0.295 -1.879
H12 -0.024 -1.063 -2.278
H13 1.886 -1.406 -0.020
H14 0.779 -0.369 2.324
H15 -0.829 -1.118 2.144
H16 -1.410 0.923 0.602
H17 0.864 1.470 -1.413
H18 -0.685 2.474 -1.129
H19 0.092 2.736 1.317
H20 1.464 1.710 0.901

Displacements:
C1 0.004 -0.009 0.055
O2 0.078 0.027 0.009
C3 0.047 -0.032 0.033
O4 0.024 -0.060 -0.085
C5 0.004 0.037 0.013
Br6 0.011 0.042 0.074
C7 0.036 -0.059 -0.027
C8 0.028 -0.012 0.029
C9 0.077 0.054 -0.041
H10 -0.064 -0.097 -0.007
H11 -0.088 -0.015 0.001
H12 -0.029 0.025 -0.009
H13 0.089 0.024 0.043
H14 0.060 -0.003 -0.031
H15 0.038 0.045 0.016
H16 0.039 0.024 0.036
H17 0.051 -0.004 0.044
H18 -0.019 -0.032 0.031
H19 0.043 -0.041 0.071
H20 -0.045 -0.021 -0.002

Forces:
C1 -2.055 -0.574 -2.583
O2 -1.692 -2.116 0.560
C3 0.510 1.298 -2.181
O4 -0.151 0.537 1.207
C5 1.714 -0.908 -0.050
Br6 0.001 -0.296 0.021
C7 -0.053 2.604 1.128
C8 -0.319 0.085 -1.114
C9 -4.256 -0.334 0.597
H10 1.631 2.067 1.366
H11 0.919 -1.028 0.536
H12 -0.218 -0.083 0.114
H13 0.200 -0.328 0.018
H14 0.039 0.568 0.412
H15 -1.042 0.087 0.325
H16 0.722 -0.434 -0.313
H17 -0.223 0.159 -0.236
H18 0.530 -0.347 0.017
H19 0.124 -0.070 -0.533
H20 3.617 -0.887 0.710

Work:
C1 0.073
O2 0.092
C3 0.045
O4 0.069
C5 0.014
Br6 0.005
C7 0.093
C8 0.021
C9 0.185
H10 0.157
H11 0.032
H12 -0.002
H13 -0.005
H14 0.006
H15 0.015
H16 -0.003
H17 0.011
H18 -0.001
H19 0.015
H20 0.073

Sum of the work: 0.896 eV. Energy above the relaxed shape: 0.935 eV

## C=C[C@H](S/C=C\O)C(=O)OC

Positions:
C1 3.153 0.203 1.288
C2 2.005 0.717 0.690
C3 1.106 -0.176 0.141
S4 1.106 0.144 -1.649
C5 -0.241 -0.885 -2.319
C6 -1.436 -0.315 -2.629
O7 -1.705 0.985 -2.443
C8 -0.236 0.219 0.718
O9 -0.898 1.271 0.117
O10 -0.900 -0.597 1.340
C11 -2.007 -0.095 2.132
H12 3.173 -1.195 1.437
H13 3.912 0.498 1.675
H14 2.039 1.586 0.659
H15 1.068 -1.309 0.138
H16 -0.217 -1.911 -2.537
H17 -2.269 -0.819 -3.191
H18 -0.946 1.419 -1.866
H19 -1.868 0.629 2.575
H20 -2.491 -0.741 2.535
H21 -2.843 -0.115 1.131

Displacements:
C1 -0.002 0.217 -0.036
C2 -0.138 0.157 0.012
C3 0.074 0.041 0.105
S4 -0.040 0.101 0.115
C5 0.019 -0.056 0.030
C6 -0.030 -0.117 0.026
O7 -0.012 -0.108 0.014
C8 0.061 -0.073 0.158
O9 -0.099 -0.075 -0.144
O10 -0.073 -0.034 -0.095
C11 0.061 0.034 0.121
H12 -0.049 -0.106 0.014
H13 -0.029 -0.082 -0.091
H14 -0.046 -0.051 0.083
H15 -0.058 -0.032 -0.125
H16 -0.046 -0.028 0.025
H17 -0.046 -0.087 -0.070
H18 0.058 -0.061 0.028
H19 0.052 -0.164 0.009
H20 -0.114 0.190 -0.136
H21 -0.039 -0.152 -0.098

Forces:
C1 -10.772 -8.589 -4.722
C2 7.388 -13.732 4.215
C3 -4.827 -2.567 -1.864
S4 -0.767 -0.881 -1.543
C5 -0.688 1.583 0.567
C6 0.311 0.937 -0.333
O7 1.298 0.877 1.034
C8 -2.804 7.693 -8.208
O9 3.454 -3.716 3.847
O10 -0.928 -3.694 5.465
C11 -1.162 -6.235 -17.335
H12 -0.108 4.347 -0.670
H13 8.668 4.635 4.451
H14 -0.863 14.102 -1.215
H15 1.350 1.297 1.091
H16 0.911 -1.239 -0.032
H17 1.067 0.291 0.826
H18 -1.901 -1.383 -1.238
H19 2.710 13.111 7.135
H20 -4.127 -8.490 5.670
H21 1.787 1.655 2.859

Work:
C1 0.836
C2 1.562
C3 0.329
S4 0.118
C5 0.042
C6 0.064
O7 0.048
C8 1.015
O9 0.309
O10 0.163
C11 1.190
H12 0.232
H13 0.518
H14 0.390
H15 0.128
H16 0.004
H17 0.066
H18 0.030
H19 0.973
H20 0.957
H21 0.301

Sum of the work: 9.276 eV. Energy above the relaxed shape: 9.225 eV

## C=CCCOC(=O)OCOC(C)=O

Positions:
C1 -0.391 -3.982 2.910
C2 -0.018 -2.726 2.675
C3 0.012 -2.100 1.314
C4 1.441 -1.790 0.906
O5 1.487 -1.170 -0.394
C6 1.243 0.133 -0.397
O7 1.017 0.827 0.555
O8 1.312 0.552 -1.675
C9 1.004 1.905 -1.859
O10 -0.416 1.996 -1.875
C11 -0.884 3.253 -2.019
C12 -2.277 2.970 -1.966
O13 -0.161 4.205 -2.157
H14 -0.388 -4.394 3.910
H15 -0.717 -4.627 2.106
H16 0.303 -2.102 3.502
H17 -0.556 -1.169 1.318
H18 -0.434 -2.773 0.581
H19 1.924 -1.135 1.628
H20 2.019 -2.701 0.792
H21 1.403 2.519 -1.057
H22 1.408 2.188 -2.824
H23 -2.736 2.827 -1.066
H24 -2.724 4.301 -2.068
H25 -2.768 2.687 -2.818

Displacements:
C1 0.000 0.000 0.000
C2 0.000 0.000 0.000
C3 0.000 0.000 0.000
C4 0.000 0.000 0.000
O5 0.000 0.000 0.000
C6 0.000 0.000 0.000
O7 0.000 0.000 0.000
O8 0.000 0.000 0.000
C9 0.000 0.000 0.000
O10 0.000 0.000 0.000
C11 0.000 0.000 0.000
C12 0.104 -0.307 0.024
O13 0.000 0.000 0.000
H14 0.000 0.000 0.000
H15 0.000 0.000 0.000
H16 0.000 0.000 0.000
H17 0.000 0.000 0.000
H18 0.000 0.000 0.000
H19 0.000 0.000 0.000
H20 0.000 0.000 0.000
H21 0.000 0.000 0.000
H22 0.000 0.000 0.000
H23 0.000 0.000 0.000
H24 0.000 0.000 0.000
H25 0.000 0.000 0.000

Forces:
C1 0.005 -0.011 0.038
C2 0.000 0.024 -0.032
C3 0.000 -0.029 0.024
C4 -0.022 0.017 -0.025
O5 0.002 0.021 0.006
C6 0.021 -0.056 -0.056
O7 -0.014 0.030 0.032
O8 0.071 -0.063 0.037
C9 0.030 -0.135 0.021
O10 1.945 -0.552 0.063
C11 2.179 -1.641 0.087
C12 -2.989 8.654 -0.843
O13 -0.810 0.046 0.026
H14 -0.001 0.011 -0.019
H15 -0.009 -0.017 -0.012
H16 0.002 0.002 0.007
H17 0.003 0.000 -0.004
H18 -0.001 0.013 -0.001
H19 0.004 0.003 0.009
H20 0.013 -0.013 0.006
H21 0.009 0.002 0.000
H22 0.010 0.002 -0.011
H23 -0.664 -1.342 2.268
H24 0.925 -3.352 0.256
H25 -0.710 -1.614 -1.882

Work:
C1 0.000
C2 0.000
C3 0.000
C4 0.000
O5 0.000
C6 0.000
O7 0.000
O8 0.000
C9 0.000
O10 0.000
C11 0.000
C12 1.494
O13 0.000
H14 0.000
H15 0.000
H16 0.000
H17 0.000
H18 0.000
H19 0.000
H20 0.000
H21 0.000
H22 0.000
H23 0.000
H24 0.000
H25 0.000

Sum of the work: 1.494 eV. Energy above the relaxed shape: 1.966 eV